**Computed bond dissociation enthalpies of CC(C)(C)CC=C=Cc1cccs1 (gas phase, 298.15 K, machine-learned potential, ±0.6 kcal/mol)**

{"bond": "C-C", "radicals_formed": "[CH2]C(C)(C)C + [CH]=C=Cc1cccs1", "bond_dissociation_enthalpy_kcal_per_mol": 73.0}
{"bond": "C-C", "radicals_formed": "C[C](C)C + [CH2]C=C=Cc1cccs1", "bond_dissociation_enthalpy_kcal_per_mol": 75.1}
{"bond": "C-H", "radicals_formed": "CC(C)(C)C[C]=C=Cc1cccs1 + [H]", "bond_dissociation_enthalpy_kcal_per_mol": 78.7}
{"bond": "C-H", "radicals_formed": "CC(C)(C)CC=C=[C]c1cccs1 + [H]", "bond_dissociation_enthalpy_kcal_per_mol": 85.4}
{"bond": "C-C", "radicals_formed": "[CH3] + C[C](C)CC=C=Cc1cccs1", "bond_dissociation_enthalpy_kcal_per_mol": 87.4}
{"bond": "C-H", "radicals_formed": "CC(C)(C)[CH]C=C=Cc1cccs1 + [H]", "bond_dissociation_enthalpy_kcal_per_mol": 88.4}
{"bond": "C-C", "radicals_formed": "[CH]=C=CCC(C)(C)C + [c]1cccs1", "bond_dissociation_enthalpy_kcal_per_mol": 100.8}
{"bond": "C-H", "radicals_formed": "[CH2]C(C)(C)CC=C=Cc1cccs1 + [H]", "bond_dissociation_enthalpy_kcal_per_mol": 102.5}
{"bond": "C-H", "radicals_formed": "CC(C)(C)CC=C=Cc1c[c]cs1 + [H]", "bond_dissociation_enthalpy_kcal_per_mol": 115.3}
{"bond": "C-H", "radicals_formed": "CC(C)(C)CC=C=Cc1[c]ccs1 + [H]", "bond_dissociation_enthalpy_kcal_per_mol": 115.6}
{"bond": "C-H", "radicals_formed": "CC(C)(C)CC=C=Cc1cc[c]s1 + [H]", "bond_dissociation_enthalpy_kcal_per_mol": 117.5}